Calculated conformers of O=C(NC1CC1)[C@H]1CCC[C@@]2(CO[C@H]3CCNC3)C[C@@H]12 (isolated molecules, atoms numbered as in the SMILES, hydrogens last, from a machine-learned potential, ±0.1 kcal/mol)

conformer: shape | relative energy (kcal/mol)
- 1: O1-C2-N3-C4 4°; C2-N3-C4-C5 -75°; O1-C2-C7-C8 69°; C10-C11-C12-O13 52°; C11-C12-O13-C14 61° | 0.00
- 2: O1-C2-N3-C4 -171°; C2-N3-C4-C5 -77°; O1-C2-C7-C8 -14°; C10-C11-C12-O13 180°; C11-C12-O13-C14 -177° | 0.23
- 3: O1-C2-N3-C4 -1°; C2-N3-C4-C5 -71°; O1-C2-C7-C8 -21°; C10-C11-C12-O13 62°; C11-C12-O13-C14 -177° | 0.85
- 4: O1-C2-N3-C4 -7°; C2-N3-C4-C5 151°; O1-C2-C7-C8 5°; C10-C11-C12-O13 179°; C11-C12-O13-C14 -109° | 1.67
- 5: O1-C2-N3-C4 -7°; C2-N3-C4-C5 38°; O1-C2-C7-C8 1°; C10-C11-C12-O13 177°; C11-C12-O13-C14 177° | 2.33